Calculated conformers (isolated molecules, atoms numbered as in the SMILES, hydrogens last, ±0.004 eV)

**CP(C)/C=N\OC(=O)CCc1ccccc1**

conformer: shape | energy above the lowest (eV)
1: C1-P2-C4-N5 -61°; C4-N5-O6-C7 -180°; N5-O6-C7-O8 178°; O6-C7-C9-C10 -172°; C7-C9-C10-C11 75° | 0.000
2: C1-P2-C4-N5 58°; C4-N5-O6-C7 -176°; N5-O6-C7-O8 -178°; O6-C7-C9-C10 169°; C7-C9-C10-C11 -75° | 0.001
3: C1-P2-C4-N5 -62°; C4-N5-O6-C7 -178°; N5-O6-C7-O8 -175°; O6-C7-C9-C10 167°; C7-C9-C10-C11 -75° | 0.004
4: C1-P2-C4-N5 65°; C4-N5-O6-C7 171°; N5-O6-C7-O8 -1°; O6-C7-C9-C10 122°; C7-C9-C10-C11 -64° | 0.016
5: C1-P2-C4-N5 165°; C4-N5-O6-C7 178°; N5-O6-C7-O8 178°; O6-C7-C9-C10 81°; C7-C9-C10-C11 179° | 0.028

**C[Si](C)(C)c1ccccc1[C@@](O)(c1nnns1)S(N)(=O)=O**

1: C1-Si2-C5-C6 126°; C9-C10-C11-O12 152°; C10-C11-O12-H35 164°; C10-C11-C13-N14 -153°; C10-C11-S18-N19 165° | 0.000
2: C1-Si2-C5-C6 8°; C9-C10-C11-O12 162°; C10-C11-O12-H35 160°; C10-C11-C13-N14 -140°; C10-C11-S18-N19 51°; hydrogen bond O12-H···N14 2.18 Å | 0.019
3: C1-Si2-C5-C6 -122°; C9-C10-C11-O12 -163°; C10-C11-O12-H35 -164°; C10-C11-C13-N14 95°; C10-C11-S18-N19 -69°; hydrogen bond O12-H···O20 2.22 Å | 0.045
4: C1-Si2-C5-C6 -116°; C9-C10-C11-O12 -174°; C10-C11-O12-H35 -164°; C10-C11-C13-N14 -28°; C10-C11-S18-N19 48°; hydrogen bond O12-H···O21 2.17 Å | 0.051
5: C1-Si2-C5-C6 11°; C9-C10-C11-O12 155°; C10-C11-O12-H35 178°; C10-C11-C13-N14 -161°; C10-C11-S18-N19 -86° | 0.140

**CC[C@@H](O)CC#N**

1: C1-C2-C3-O4 63°; C2-C3-O4-H14 -174°; C2-C3-C5-C6 -178° | 0.000
2: C1-C2-C3-O4 61°; C2-C3-O4-H14 59°; C2-C3-C5-C6 -63° | 0.018
3: C1-C2-C3-O4 -61°; C2-C3-O4-H14 -174°; C2-C3-C5-C6 179° | 0.035
4: C1-C2-C3-O4 65°; C2-C3-O4-H14 -165°; C2-C3-C5-C6 66° | 0.050
5: C1-C2-C3-O4 -62°; C2-C3-O4-H14 -58°; C2-C3-C5-C6 57° | 0.053

**COc1cccc([N+](=O)[O-])c1**

1: C1-O2-C3-C4 180°; C6-C7-N8-O9 180° | 0.000
2: C1-O2-C3-C4 0°; C6-C7-N8-O9 0° | 0.029

**O=CC/N=C/c1ccc(Cl)cc1**

1: O1-C2-C3-N4 -152°; C2-C3-N4-C5 129°; N4-C5-C6-C7 -1° | 0.000
2: O1-C2-C3-N4 -19°; C2-C3-N4-C5 76°; N4-C5-C6-C7 -180° | 0.051
3: O1-C2-C3-N4 -1°; C2-C3-N4-C5 -178°; N4-C5-C6-C7 -2° | 0.154

**O=CC/N=C\c1ccc(Cl)cc1**

1: O1-C2-C3-N4 -127°; C2-C3-N4-C5 106°; N4-C5-C6-C7 -41° | 0.000
2: O1-C2-C3-N4 158°; C2-C3-N4-C5 -147°; N4-C5-C6-C7 142° | 0.001
3: O1-C2-C3-N4 -23°; C2-C3-N4-C5 100°; N4-C5-C6-C7 -53° | 0.015